Calculated positions (Å) and forces (eV/Å, ±0.009), distorted molecules. Atoms in the order of the SMILES, hydrogens last

CS(=O)(=O)[C@H]1CCC[C@@H](C(=O)N=[N+]=[N-])C1

Energy above the relaxed shape: 1.773 eV

atom x y z Fx Fy Fz
C1 -0.557 3.281 0.344 -1.453 -1.843 -3.270
S2 0.887 2.693 -0.543 -1.904 0.685 1.086
O3 2.046 3.307 0.028 0.246 -0.204 -0.203
O4 0.497 2.860 -1.897 0.577 0.170 -1.454
C5 0.889 0.960 -0.222 3.286 -0.289 1.628
C6 1.164 0.646 1.307 0.356 -0.953 -1.702
C7 1.334 -0.883 1.499 0.438 0.177 -2.918
C8 0.074 -1.637 0.900 2.878 -1.238 1.491
C9 -0.110 -1.324 -0.540 -0.662 2.188 0.740
C10 -1.379 -2.068 -0.942 6.995 -1.903 -0.904
O11 -2.420 -1.641 -1.086 -6.936 3.233 -0.225
N12 -1.005 -3.365 -1.278 -1.038 -2.818 -0.699
N13 -2.046 -4.084 -1.668 7.188 6.064 3.136
N14 -2.841 -4.720 -1.983 -5.598 -4.603 -2.339
C15 -0.296 0.245 -0.669 -0.154 -2.936 -3.714
H16 -0.644 4.311 0.195 0.109 1.619 -0.527
H17 -1.505 2.779 -0.101 1.757 0.744 0.873
H18 -0.440 3.115 1.332 0.178 -0.748 3.289
H19 1.849 0.646 -0.782 -1.435 0.299 0.533
H20 2.054 1.145 1.651 0.116 0.409 0.111
H21 0.298 0.952 1.841 -0.660 0.458 0.737
H22 1.489 -1.053 2.541 0.124 -0.535 0.605
H23 2.294 -1.201 0.870 -1.878 0.436 1.479
H24 -0.789 -1.399 1.481 -0.720 0.150 0.413
H25 0.284 -2.733 0.964 -0.353 0.709 0.315
H26 0.806 -1.604 -1.048 -0.260 -0.398 -0.525
H27 -1.205 0.476 -0.235 -1.643 0.772 1.526
H28 -0.518 0.384 -1.751 0.447 0.354 0.521

C=CO[C@H](/C=C/CCl)[S@](C)=O

Energy above the relaxed shape: 5.199 eV

atom x y z Fx Fy Fz
C1 -2.106 0.453 1.545 8.040 0.355 -7.196
C2 -1.166 -0.513 1.647 -0.493 -1.799 3.152
O3 0.057 -0.784 1.120 0.301 0.277 -2.413
C4 0.524 0.084 0.093 -0.643 5.284 4.155
C5 -0.093 0.098 -1.260 9.686 9.741 6.752
C6 -0.786 -0.788 -1.568 -7.214 -8.634 -4.111
C7 -1.122 -0.908 -2.920 -4.988 -1.910 0.411
Cl8 -3.058 -0.878 -2.920 0.852 0.030 -0.203
S9 2.367 0.064 0.143 1.839 4.071 0.297
C10 2.590 0.767 1.937 3.770 -7.920 -1.258
O11 2.945 1.351 -0.611 -1.843 -3.192 0.924
H12 -2.832 0.457 2.127 -6.385 -0.067 5.037
H13 -2.019 1.216 0.705 -0.269 -1.015 1.367
H14 -1.187 -1.331 2.467 -0.789 1.616 -1.220
H15 0.332 1.327 0.797 0.380 -2.905 -2.543
H16 0.305 0.878 -1.838 0.329 0.803 -1.031
H17 -1.162 -1.500 -0.917 -0.456 -1.439 1.112
H18 -0.938 -0.236 -3.635 1.325 2.882 -2.082
H19 -1.001 -1.862 -3.262 0.604 -2.444 -1.079
H20 3.761 0.599 2.003 -2.349 1.003 -0.080
H21 2.243 1.686 2.018 -1.579 4.076 0.185
H22 2.194 -0.057 2.582 -0.119 1.189 -0.178

Br[SiH2]OCOc1ccccc1

Energy above the relaxed shape: 5.067 eV

atom x y z Fx Fy Fz
Br1 -2.557 -3.871 0.155 0.139 0.224 -0.128
Si2 -0.549 -2.910 0.227 1.715 -3.951 -0.039
O3 -0.431 -2.013 1.526 0.177 2.628 0.689
C4 -1.133 -0.745 1.561 -5.635 -3.948 -0.023
O5 -1.367 -0.163 0.382 1.777 2.162 -3.089
C6 -0.221 0.794 -0.268 -0.918 -6.847 8.200
C7 -0.688 1.441 -1.286 0.698 1.588 -3.336
C8 0.334 2.108 -1.915 4.175 1.877 3.253
C9 1.771 2.340 -1.100 -10.412 -6.527 0.877
C10 1.912 1.638 0.056 0.812 -0.312 -0.448
C11 0.932 0.670 0.484 1.694 1.291 0.149
H12 0.561 -4.198 0.768 -1.778 2.078 -1.274
H13 -0.258 -2.381 -1.127 -0.005 0.063 0.412
H14 -2.336 -1.078 1.894 3.280 0.929 -0.520
H15 -0.776 -0.138 2.287 1.648 1.658 2.216
H16 -1.683 1.188 -1.540 -0.881 0.487 -0.766
H17 0.294 2.901 -2.585 -0.744 0.625 -1.820
H18 2.312 2.949 -1.557 5.058 5.074 -3.314
H19 2.879 1.850 0.475 0.108 -0.617 1.055
H20 1.167 -0.039 1.386 -0.904 1.520 -2.097

COCCS(=O)(=O)O

Energy above the relaxed shape: 0.492 eV

atom x y z Fx Fy Fz
C1 2.230 0.402 0.494 0.021 -0.009 -0.019
O2 0.893 0.596 0.066 -0.039 0.011 0.002
C3 -0.034 -0.022 0.946 0.052 0.000 0.008
C4 -1.424 0.114 0.362 0.081 -0.187 0.166
S5 -1.528 -0.646 -1.241 2.525 -4.714 0.181
O6 -2.857 -0.551 -1.728 0.025 -0.155 0.005
O7 -0.800 -2.030 -1.149 -2.688 5.242 -0.282
O8 -0.670 0.348 -2.107 -0.015 -0.181 0.039
H9 2.470 -0.662 0.535 -0.008 0.001 -0.004
H10 2.385 0.848 1.478 -0.006 0.002 0.005
H11 2.873 0.893 -0.230 -0.005 -0.001 0.008
H12 0.005 0.465 1.925 -0.019 0.008 -0.019
H13 0.216 -1.079 1.063 -0.014 -0.010 -0.023
H14 -2.148 -0.413 0.983 0.023 0.003 -0.028
H15 -1.731 1.151 0.251 -0.006 0.006 -0.086
H16 0.182 0.459 -1.640 0.071 -0.014 0.047

N#C/C=N/C(=O)CO

Energy above the relaxed shape: 0.220 eV

atom x y z Fx Fy Fz
N1 0.962 -1.066 3.993 -1.109 0.147 -3.700
C2 0.605 -1.003 2.854 0.968 -0.122 3.577
C3 0.123 -0.935 1.488 0.622 -1.903 1.386
N4 0.013 0.164 0.925 -0.534 1.820 -0.996
C5 -0.485 0.102 -0.398 0.276 0.722 -1.007
O6 -1.399 -0.572 -0.789 -0.389 -0.507 0.526
C7 0.209 1.036 -1.350 0.675 -0.689 -1.326
O8 -0.244 0.878 -2.702 -0.516 -0.793 1.174
H9 -0.087 -1.881 1.005 -0.136 -0.244 -0.059
H10 1.303 0.849 -1.298 -0.546 0.119 -0.034
H11 0.031 2.046 -1.070 -0.077 0.884 0.608
H12 -1.023 0.277 -2.633 0.766 0.568 -0.149

O=C(CCc1ccccc1)NCc1ccncc1

Energy above the relaxed shape: 1.052 eV

atom x y z Fx Fy Fz
O1 -1.496 -2.462 -0.061 -0.816 0.136 0.778
C2 -1.052 -1.807 -0.990 -0.536 -0.770 1.347
C3 0.068 -2.460 -1.687 0.269 5.900 -6.185
C4 1.259 -2.750 -0.947 1.300 -1.446 2.050
C5 1.793 -1.615 -0.115 -0.079 0.121 -0.046
C6 1.492 -1.520 1.243 -0.003 0.025 0.044
C7 1.968 -0.455 2.004 -0.017 -0.032 -0.033
C8 2.743 0.536 1.411 -0.012 -0.006 -0.007
C9 3.041 0.457 0.054 0.007 -0.014 0.017
C10 2.570 -0.613 -0.700 -0.003 -0.022 -0.028
N11 -1.542 -0.586 -1.334 0.413 -0.255 -0.323
C12 -2.559 0.083 -0.557 -0.007 -0.051 -0.004
C13 -2.067 1.357 0.080 0.027 0.008 0.001
C14 -0.755 1.498 0.522 0.023 -0.031 0.000
C15 -0.377 2.688 1.131 -0.017 0.040 0.010
N16 -1.197 3.726 1.323 0.046 -0.026 -0.001
C17 -2.452 3.580 0.892 -0.009 0.009 0.010
C18 -2.928 2.433 0.271 -0.029 -0.034 -0.014
H19 -0.268 -3.155 -2.420 -0.335 -1.108 0.080
H20 0.427 -1.539 -2.540 -0.734 -2.138 1.876
H21 0.907 -3.549 -0.297 0.642 -0.279 0.541
H22 2.052 -3.156 -1.577 -0.163 0.022 -0.100
H23 0.873 -2.280 1.701 0.009 0.000 -0.006
H24 1.727 -0.397 3.056 0.000 -0.002 0.003
H25 3.113 1.362 2.001 0.004 0.002 0.003
H26 3.644 1.223 -0.413 -0.004 -0.011 -0.006
H27 2.818 -0.676 -1.753 -0.019 0.000 0.005
H28 -1.068 -0.071 -2.053 0.049 -0.017 -0.024
H29 -2.865 -0.626 0.211 -0.008 -0.030 0.023
H30 -3.430 0.299 -1.179 0.018 -0.011 0.001
H31 -0.034 0.700 0.404 -0.009 0.010 -0.003
H32 0.640 2.812 1.484 -0.010 -0.003 -0.006
H33 -3.109 4.425 1.049 -0.004 0.010 -0.002
H34 -3.957 2.383 -0.059 0.006 0.005 0.001

CC(C)(C)CSC(=O)CC(N)=O

Energy above the relaxed shape: 0.340 eV

atom x y z Fx Fy Fz
C1 -2.586 1.878 -0.333 -0.991 -0.073 -0.683
C2 -1.538 1.049 0.393 0.537 0.948 -0.346
C3 -1.875 1.053 1.863 0.925 -0.018 1.250
C4 -0.149 1.673 0.137 0.256 0.483 2.658
C5 -1.573 -0.338 -0.181 -2.068 -1.130 0.015
S6 -0.441 -1.498 0.572 -0.129 -0.519 0.510
C7 0.818 -1.585 -0.610 0.876 1.130 -1.688
O8 0.845 -0.906 -1.645 -0.275 -0.823 1.122
C9 1.969 -2.517 -0.273 -0.575 0.669 1.898
C10 3.346 -1.864 -0.184 0.271 0.288 -1.096
N11 3.629 -1.036 -1.239 -0.463 -0.495 0.484
O12 4.146 -2.172 0.674 -0.202 0.138 0.029
H13 -2.612 2.906 0.019 0.134 0.079 0.234
H14 -3.628 1.476 -0.197 0.990 0.198 -0.176
H15 -2.362 1.941 -1.411 -0.183 -0.187 0.316
H16 -2.841 0.614 2.072 -0.344 -0.128 -0.119
H17 -1.887 2.079 2.264 0.002 -0.269 -0.218
H18 -1.133 0.490 2.480 -0.431 0.364 -0.543
H19 0.632 1.114 0.745 -0.788 0.557 -0.914
H20 -0.151 2.716 0.571 0.037 -0.940 -0.597
H21 0.125 1.708 -0.893 0.138 -0.077 -0.695
H22 -1.367 -0.361 -1.243 0.141 0.141 -0.266
H23 -2.638 -0.756 -0.045 1.579 0.375 -0.107
H24 1.797 -2.984 0.709 0.056 0.030 -0.404
H25 1.993 -3.266 -1.016 0.101 -0.882 -0.889
H26 4.481 -0.542 -1.268 0.864 0.257 0.258
H27 2.909 -0.716 -1.854 -0.457 -0.118 -0.033

C#C[C@H](C)N=[N+]=[N-]

Energy above the relaxed shape: 3.174 eV

atom x y z Fx Fy Fz
C1 2.384 0.052 0.220 2.309 -0.144 0.731
C2 1.327 0.097 -0.219 -10.336 1.101 -3.534
C3 -0.275 0.076 -0.735 4.420 -2.503 -1.159
C4 -1.202 1.053 -0.192 1.851 1.392 3.736
N5 -0.649 -1.374 -0.275 -2.152 8.921 -19.191
N6 -0.538 -1.759 0.716 1.667 -5.027 12.679
N7 -0.465 -2.368 1.641 0.419 -1.988 4.525
H8 3.228 0.030 0.700 4.208 -0.163 2.061
H9 -0.151 0.274 -1.875 -0.518 -1.598 1.808
H10 -0.739 2.027 -0.270 0.087 0.386 -0.332
H11 -2.200 1.158 -0.504 -1.103 -0.697 -0.749
H12 -1.121 0.875 0.910 -0.853 0.322 -0.572